Effects of one substituent (calculated, gas phase, 298.15 K, ±0.02 eV):

Bond dissociation enthalpy:

| substituent | molecule | product | bond dissociation enthalpy (eV) |
| --- | --- | --- | --- |
| cyclopropyl | cyclopropylcyclopentane (C1CCC(C2CC2)C1) | [CH]1CCC(C2CC2)C1 + [H] | 4.171 |
| fluoro | fluorocyclopentane (FC1CCCC1) | FC1C[CH]CC1 + [H] | 4.187 |
| acetoxy | acetoxycyclopentane (CC(=O)OC1CCCC1) | CC(=O)OC1C[CH]CC1 + [H] | 4.187 |
| chloro | chlorocyclopentane (ClC1CCCC1) | ClC1C[CH]CC1 + [H] | 4.199 |
| bromo | bromocyclopentane (BrC1CCCC1) | BrC1C[CH]CC1 + [H] | 4.201 |

| substituent | molecule | product | bond dissociation enthalpy (eV) |
| --- | --- | --- | --- |
| mercapto | CP(C)CC(=O)C(=O)CS | CP(C)CC(=O)C(=O)[CH]S + [H] | 3.425 |
| cyclopropyl | CP(C)CC(=O)C(=O)CC1CC1 | CP(C)CC(=O)C(=O)[CH]C1CC1 + [H] | 3.854 |
| chloromethyl | CP(C)CC(=O)C(=O)CCCl | CP(C)CC(=O)C(=O)[CH]CCl + [H] | 3.995 |
| H | CC(=O)C(=O)CP(C)C | [CH2]C(=O)C(=O)CP(C)C + [H] | 4.124 |
| nitro | CP(C)CC(=O)C(=O)C[N+](=O)[O-] | CP(C)CC(=O)C(=O)[CH][N+](=O)[O-] + [H] | 4.223 |

Deprotonation enthalpy:

| substituent | molecule | product | deprotonation enthalpy (eV) |
| --- | --- | --- | --- |
| cyano | N#CCNS(=O)(=O)CC#N | N#C[CH-]NS(=O)(=O)CC#N | 14.892 |
| ethynyl | C#CCS(=O)(=O)NCC#N | C#CCS(=O)(=O)N[CH-]C#N | 15.153 |
| methoxy | COCS(=O)(=O)NCC#N | COCS(=O)(=O)N[CH-]C#N | 15.224 |
| ethyl | CCCS(=O)(=O)NCC#N | CCCS(=O)(=O)N[CH-]C#N | 15.226 |
| methoxycarbonyl | COC(=O)CS(=O)(=O)NCC#N | COC(=O)CS(=O)(=O)N[CH-]C#N | 15.232 |